Electron affinities of radicals (calculated, isolated molecules, 298.15 K, from a machine-learned potential, ±0.02 eV)

radical: anion, electron affinity (eV)
C=CC=CC(=O)[C]1CC1: C=CC=CC(=O)[C-]1CC1, 1.983